Calculated conformers (isolated molecules, atoms numbered as in the SMILES, hydrogens last, ±0.4 kJ/mol):

CC(=O)CC(=O)N(C)CC(C)(C)C:

conformer: shape | ΔE (kJ/mol)
1: C1-C2-C4-C5 -72°; C2-C4-C5-O6 96°; C4-C5-N7-C8 -11°; C5-N7-C9-C10 -99°; N7-C9-C10-C11 61° | 0.00
2: C1-C2-C4-C5 -75°; C2-C4-C5-O6 88°; C4-C5-N7-C8 3°; C5-N7-C9-C10 98°; N7-C9-C10-C11 64° | 1.89
3: C1-C2-C4-C5 73°; C2-C4-C5-O6 -93°; C4-C5-N7-C8 -174°; C5-N7-C9-C10 103°; N7-C9-C10-C11 -64° | 3.21
4: C1-C2-C4-C5 -74°; C2-C4-C5-O6 6°; C4-C5-N7-C8 9°; C5-N7-C9-C10 100°; N7-C9-C10-C11 59° | 7.56

FC(F)(F)O[C@@H]1CC[C@H](OC(F)(F)F)CC1:

1: F1-C2-O5-C6 58°; C2-O5-C6-C7 -105°; C8-C9-O10-C11 134°; C9-O10-C11-F12 178°; O5 on C6 equatorial; O10 on C9 axial | 0.00
2: F1-C2-O5-C6 163°; C2-O5-C6-C7 -171°; C8-C9-O10-C11 103°; C9-O10-C11-F12 -178°; O5 on C6 equatorial; O10 on C9 axial | 3.46
3: F1-C2-O5-C6 79°; C2-O5-C6-C7 -66°; C8-C9-O10-C11 67°; C9-O10-C11-F12 -80°; O5 on C6 equatorial; O10 on C9 axial | 6.13
4: F1-C2-O5-C6 -57°; C2-O5-C6-C7 -139°; C8-C9-O10-C11 100°; C9-O10-C11-F12 -57° | 22.61
5: F1-C2-O5-C6 -57°; C2-O5-C6-C7 -148°; C8-C9-O10-C11 139°; C9-O10-C11-F12 55° | 23.97

FC(F)(F)O[C@@H]1CC[C@@H](OC(F)(F)F)CC1:

1: F1-C2-O5-C6 -63°; C2-O5-C6-C7 -105°; C8-C9-O10-C11 -105°; C9-O10-C11-F12 57°; O5 on C6 equatorial; O10 on C9 equatorial | 0.00
2: F1-C2-O5-C6 58°; C2-O5-C6-C7 -105°; C8-C9-O10-C11 -133°; C9-O10-C11-F12 -178°; O5 on C6 equatorial; O10 on C9 equatorial | 0.03
3: F1-C2-O5-C6 -43°; C2-O5-C6-C7 -67°; C8-C9-O10-C11 -67°; C9-O10-C11-F12 -163°; O5 on C6 equatorial; O10 on C9 equatorial | 6.60
4: F1-C2-O5-C6 74°; C2-O5-C6-C7 86°; C8-C9-O10-C11 -104°; C9-O10-C11-F12 58°; O5 on C6 equatorial; O10 on C9 equatorial | 12.14
5: F1-C2-O5-C6 177°; C2-O5-C6-C7 -99°; C8-C9-O10-C11 -100°; C9-O10-C11-F12 -63° | 21.66